Calculated positions (nm), relaxed molecules. Atoms in no particular order

25
C7H14F2NP
H 0.2721 0.1301 0.0817
C 0.0835 -0.0996 0.0004
C -0.1298 -0.0079 -0.2928
H 0.2725 0.1023 0.2561
H -0.0736 -0.0784 -0.3535
C 0.0211 -0.0837 -0.1188
H -0.0041 -0.1922 0.2755
P 0.0792 -0.0009 0.1513
F -0.2452 0.2204 0.0654
C -0.2156 0.1061 -0.0013
C -0.0972 0.1311 -0.0919
H -0.0142 0.1643 -0.0296
C 0.0896 -0.1368 0.2743
H -0.2303 -0.0474 -0.2766
H 0.0376 -0.1614 -0.1927
H 0.3236 -0.0271 0.1455
H 0.1056 -0.0946 0.3735
H 0.1712 -0.2056 0.2515
H -0.1997 0.0265 0.0711
N -0.0584 0.0158 -0.1687
H -0.1384 0.0857 -0.3480
F -0.3251 0.0741 -0.0761
H -0.1246 0.2118 -0.1598
C 0.2541 0.0558 0.1592
H 0.1461 -0.1884 0.0044

Bonds of each atom but hydrogen, with their lengths:
C2: C6 0.1355, P8 0.1804, H25 0.1087
C3: H5 0.1087, H14 0.1092, N20 0.1451, H21 0.1090
C6: C2 0.1355, H15 0.1085, N20 0.1368
P8: C2 0.1804, C13 0.1836, C24 0.1840
F9: C10 0.1356
C10: F9 0.1356, C11 0.1512, H19 0.1088, F22 0.1364
C11: C10 0.1512, H12 0.1090, N20 0.1439, H23 0.1090
C13: H7 0.1089, P8 0.1836, H17 0.1090, H18 0.1091
N20: C3 0.1451, C6 0.1368, C11 0.1439
F22: C10 0.1364
C24: H1 0.1089, H4 0.1090, P8 0.1840, H16 0.1090

Double bond: C2=C6

SMILES: CN(/C=C\P(C)C)CC(F)F

Atoms in the order of the SMILES: C3, N20, C6, C2, P8, C13, C24, C11, C10, F9, F22

---

23
C10H12S
C -0.0360 0.1318 -0.0904
C 0.1369 0.0242 0.1314
C 0.1170 0.1301 -0.0931
H -0.1519 -0.0975 0.0397
H 0.1517 0.1191 -0.1961
H -0.2351 -0.2987 -0.1099
C 0.1013 0.0328 0.2464
H 0.1198 0.1164 0.4391
H 0.2855 0.0200 -0.0161
C -0.0969 0.0049 -0.1411
H 0.0711 -0.0531 0.4365
C 0.1768 0.0168 -0.0093
C -0.1476 -0.0992 -0.0682
C -0.1917 -0.2079 -0.1488
H 0.1450 -0.0793 -0.0503
C 0.0597 0.0427 0.3860
H -0.1979 -0.2489 -0.3649
H -0.0718 0.2167 -0.1490
S -0.1025 -0.0311 -0.3095
C -0.1732 -0.1848 -0.2820
H 0.1540 0.2258 -0.0560
H -0.0446 0.0726 0.3934
H -0.0698 0.1467 0.0121

Bonds of each atom but hydrogen, with their lengths:
C1: C3 0.1530, C10 0.1496, H18 0.1092, H23 0.1090
C2: C7 0.1207, C12 0.1464
C3: C1 0.1530, H5 0.1092, C12 0.1531, H21 0.1091
C7: C2 0.1207, C16 0.1460
C10: C1 0.1496, C13 0.1368, S19 0.1723
C12: C2 0.1464, C3 0.1531, H9 0.1090, H15 0.1092
C13: H4 0.1080, C10 0.1368, C14 0.1423
C14: H6 0.1079, C13 0.1423, C20 0.1364
C16: C7 0.1460, H8 0.1089, H11 0.1089, H22 0.1088
S19: C10 0.1723, C20 0.1714
C20: C14 0.1364, H17 0.1077, S19 0.1714

Triple bond: C2#C7
Aromatic bonds: C10:C13, C10:S19, C13:C14, C14:C20, S19:C20

SMILES: CC#CCCCc1cccs1

Atoms in the order of the SMILES: C16, C7, C2, C12, C3, C1, C10, C13, C14, C20, S19

---

19
C5H9NO2S2
H 0.2602 -0.0534 0.1300
C -0.1522 0.0931 0.0206
H -0.0935 -0.2366 -0.2746
H 0.0838 -0.0758 0.1460
O 0.0903 0.0545 0.3680
H -0.1403 0.0895 -0.1886
C 0.1649 -0.0034 0.1487
C -0.0517 -0.1374 -0.2591
C -0.0829 -0.0934 -0.1185
H -0.0900 -0.0694 -0.3347
S 0.1487 0.1139 0.0109
N -0.1395 0.0308 -0.1071
H -0.1505 0.0152 0.0961
C 0.1703 0.0707 0.2793
H 0.2522 0.1442 0.2884
O -0.0611 -0.1642 -0.0219
H -0.2446 0.1502 0.0284
H 0.0565 -0.1446 -0.2691
S -0.0206 0.2159 0.0572

Bonds of each atom but hydrogen, with their lengths:
C2: N12 0.1427, H13 0.1085, H17 0.1089, S19 0.1837
O5: C14 0.1205
C7: H1 0.1092, H4 0.1087, S11 0.1817, C14 0.1503
C8: H3 0.1088, C9 0.1506, H10 0.1087, H18 0.1089
C9: C8 0.1506, N12 0.1370, O16 0.1217
S11: C7 0.1817, S19 0.2030
N12: C2 0.1427, H6 0.1004, C9 0.1370
C14: O5 0.1205, C7 0.1503, H15 0.1104
O16: C9 0.1217
S19: C2 0.1837, S11 0.2030

Double bonds: O5=C14, C9=O16

SMILES: CC(=O)NCSSCC=O

Atoms in the order of the SMILES: C8, C9, O16, N12, C2, S19, S11, C7, C14, O5

---

14
C6H5NO2
C 0.2048 -0.0499 0.0224
C -0.0020 0.0896 0.0408
C -0.3172 -0.0592 -0.0982
H 0.1875 0.1481 0.1102
O 0.3344 -0.0382 0.0577
H -0.0557 -0.0972 -0.0586
C -0.2238 0.0289 -0.0361
N -0.3948 -0.1293 -0.1484
H 0.3775 -0.1199 0.0297
H -0.2628 0.1231 -0.0002
C -0.0937 -0.0028 -0.0226
O 0.1614 -0.1477 -0.0332
C 0.1296 0.0711 0.0616
H -0.0449 0.1832 0.0749

Bonds of each atom but hydrogen, with their lengths:
C1: O5 0.1348, O12 0.1206, C13 0.1478
C2: C11 0.1448, C13 0.1345, H14 0.1085
C3: C7 0.1426, N8 0.1160
O5: C1 0.1348, H9 0.0965
C7: C3 0.1426, H10 0.1081, C11 0.1346
N8: C3 0.1160
C11: C2 0.1448, H6 0.1079, C7 0.1346
O12: C1 0.1206
C13: C1 0.1478, C2 0.1345, H4 0.1079

Double bonds: C1=O12, C2=C13, C7=C11
Triple bond: C3#N8

SMILES: N#C/C=C/C=C\C(=O)O

Atoms in the order of the SMILES: N8, C3, C7, C11, C2, C13, C1, O12, O5

---

24
C9H14O
H 0.0460 0.2926 0.0277
H 0.1559 -0.0764 -0.1665
H -0.0082 0.0673 0.4096
C 0.0118 0.0138 0.1960
C -0.0146 0.2030 0.0163
C -0.0244 0.1004 0.3079
C -0.0176 -0.1987 -0.2263
H 0.0313 -0.2307 -0.3169
H 0.0528 -0.0840 0.2193
H 0.1231 -0.3138 -0.0978
H -0.1116 0.2178 0.0634
H -0.0334 -0.2689 -0.0161
C 0.0465 0.0686 0.0613
H -0.1202 0.1671 -0.1813
C 0.0560 -0.1045 -0.1352
H -0.1184 -0.0337 -0.0346
O -0.1249 0.0283 0.2361
C 0.0373 -0.2484 -0.0953
H 0.1552 0.0694 0.0493
C -0.0190 0.0024 -0.0626
C -0.0301 0.1432 -0.1252
H -0.0259 0.2076 0.2923
H -0.1246 -0.1864 -0.2340
H 0.0572 0.1644 -0.1871

Bonds of each atom but hydrogen, with their lengths:
C4: C6 0.1461, H9 0.1086, C13 0.1495, O17 0.1432
C5: H1 0.1088, H11 0.1088, C13 0.1543, C21 0.1544
C6: H3 0.1082, C4 0.1461, O17 0.1430, H22 0.1083
C7: H8 0.1078, C15 0.1503, C18 0.1505, H23 0.1080
C13: C4 0.1495, C5 0.1543, H19 0.1094, C20 0.1550
C15: H2 0.1084, C7 0.1503, C18 0.1505, C20 0.1494
O17: C4 0.1432, C6 0.1430
C18: C7 0.1505, H10 0.1079, H12 0.1081, C15 0.1505
C20: C13 0.1550, C15 0.1494, H16 0.1094, C21 0.1545
C21: C5 0.1544, H14 0.1088, C20 0.1545, H24 0.1091

SMILES: C1CC1[C@@H]1CC[C@H]1[C@H]1CO1

Atoms in the order of the SMILES: C18, C7, C15, C20, C21, C5, C13, C4, C6, O17

---

26
C8H14O3S
C 0.0015 -0.0677 -0.0841
O -0.1666 -0.0307 0.1391
C -0.1164 -0.1129 0.3821
H -0.0928 -0.1194 -0.0998
C 0.1470 0.0385 0.0734
O 0.1944 0.0689 -0.2737
H 0.1745 0.0585 0.1768
H -0.0035 0.1945 0.0795
H -0.0151 0.0628 -0.4738
H -0.0699 -0.1538 0.4710
H -0.1505 0.0819 -0.3593
C -0.0112 0.0841 -0.1061
S 0.0619 0.1358 -0.2640
H 0.2376 0.0198 0.0159
H 0.1087 -0.1769 0.0734
H 0.0767 -0.1073 -0.1526
H -0.0426 -0.0613 -0.3490
H -0.2045 -0.1704 0.3548
C 0.0672 0.1517 0.0086
C 0.0547 -0.0836 0.0583
H 0.1316 0.2321 -0.0269
C -0.0565 -0.0758 0.1595
O -0.0172 -0.1221 0.2793
C -0.0490 0.0448 -0.3720
H -0.1451 -0.0093 0.3979
H -0.1149 0.1175 -0.1085

Bonds of each atom but hydrogen, with their lengths:
C1: H4 0.1087, C12 0.1539, H16 0.1092, C20 0.1528
O2: C22 0.1207
C3: H10 0.1083, H18 0.1087, O23 0.1432, H25 0.1087
C5: H7 0.1088, H14 0.1089, C19 0.1529, C20 0.1538
O6: S13 0.1487
C12: C1 0.1539, S13 0.1815, C19 0.1545, H26 0.1090
S13: O6 0.1487, C12 0.1815, C24 0.1796
C19: C5 0.1529, H8 0.1089, C12 0.1545, H21 0.1090
C20: C1 0.1528, C5 0.1538, H15 0.1089, C22 0.1506
C22: O2 0.1207, C20 0.1506, O23 0.1343
O23: C3 0.1432, C22 0.1343
C24: H9 0.1088, H11 0.1088, S13 0.1796, H17 0.1088

Double bonds: O2=C22, O6=S13

SMILES: COC(=O)[C@@H]1CC[C@@H]([S@](C)=O)C1

Atoms in the order of the SMILES: C3, O23, C22, O2, C20, C5, C19, C12, S13, C24, O6, C1